Computed bonds broken and formed (isolated molecules, 298.15 K, bond dissociation enthalpies in kcal/mol, machine-learned potential, ±0.6 kcal/mol):

CC(C)(C)CNS(=O)(=O)CS + [H][H] (hydrogen) → CC(C)C (isobutane) + CNS(=O)(=O)CS; broken C-C in CC(C)(C)CNS(=O)(=O)CS 83.5, H-H in [H][H] (hydrogen) 104.1; formed C-H in CC(C)C (isobutane) 96.8, C-H in CNS(=O)(=O)CS 95.6; ΔH 187.6 - 192.4 = -4.8 kcal/mol

C#Cc1cc([N+](=O)[O-])oc1CN + CCl (chloromethane) → C (methane) + C#Cc1cc([N+](=O)[O-])oc1C(N)Cl; broken H-C in C#Cc1cc([N+](=O)[O-])oc1CN 73.6, C-Cl in CCl (chloromethane) 83.6; formed H-C in C (methane) 104.7, C-Cl in C#Cc1cc([N+](=O)[O-])oc1C(N)Cl 59.7; ΔH 157.2 - 164.4 = -7.2 kcal/mol